# Enthalpies of homolysis (calculated, isolated molecules, 298.15 K, ±0.02 eV)

## CCC=NC[N+](=O)[O-]

bond,radicals formed,enthalpy of homolysis (eV)
C-N,[CH2]N=CCC + O=[N+][O-],2.108
C-N,CCC=[N] + [CH2][N+](=O)[O-],3.208
C-C,[CH3] (methyl radical) + [CH2]C=NC[N+](=O)[O-],3.469
C-H,CCC=N[CH][N+](=O)[O-] + [H] (hydrogen atom),3.768
C-H,C[CH]C=NC[N+](=O)[O-] + [H] (hydrogen atom),3.792
C-C,[CH2]C (ethyl radical) + [CH]=NC[N+](=O)[O-],4.016
C-H,CC[C]=NC[N+](=O)[O-] + [H] (hydrogen atom),4.247
C-H,[CH2]CC=NC[N+](=O)[O-] + [H] (hydrogen atom),4.443

## CCCC=NCC#N

bond,radicals formed,enthalpy of homolysis (eV)
C-N,CCCC=[N] + [CH2]C#N,2.829
C-C,[CH2]C (ethyl radical) + [CH2]C=NCC#N,3.411
C-H,CCCC=N[CH]C#N + [H] (hydrogen atom),3.613
C-H,CC[CH]C=NCC#N + [H] (hydrogen atom),3.813
C-C,[CH3] (methyl radical) + [CH2]CC=NCC#N,3.918
C-C,[CH2]CC + [CH]=NCC#N,3.996
C-H,CCC[C]=NCC#N + [H] (hydrogen atom),4.227
C-H,C[CH]CC=NCC#N + [H] (hydrogen atom),4.290
C-H,[CH2]CCC=NCC#N + [H] (hydrogen atom),4.401
C-C,[CH2]N=CCCC + [C]#N,4.611

## CCCC=NCC(=O)OC

bond,radicals formed,enthalpy of homolysis (eV)
C-N,CCCC=[N] + [CH2]C(=O)OC,2.990
C-C,[CH2]C (ethyl radical) + [CH2]C=NCC(=O)OC,3.393
C-C,[CH2]N=CCCC + CO[C]=O,3.472
C-H,CCCC=N[CH]C(=O)OC + [H] (hydrogen atom),3.663
C-O,CCCC=NCC([O])=O + [CH3] (methyl radical),3.795
C-H,CC[CH]C=NCC(=O)OC + [H] (hydrogen atom),3.817
C-C,[CH3] (methyl radical) + [CH2]CC=NCC(=O)OC,3.891
C-C,[CH2]CC + [CH]=NCC(=O)OC,3.947
C-H,CCC[C]=NCC(=O)OC + [H] (hydrogen atom),4.192
C-H,C[CH]CC=NCC(=O)OC + [H] (hydrogen atom),4.286
C-O,CCCC=NC[C]=O + C[O] (methoxy radical),4.315
C-H,[CH2]OC(=O)CN=CCCC + [H] (hydrogen atom),4.321
C-H,[CH2]CCC=NCC(=O)OC + [H] (hydrogen atom),4.394